Reaction enthalpies from bond strengths (calculated, isolated molecules, 298.15 K, bond dissociation enthalpies in kJ/mol, machine-learned potential, ±2 kJ/mol):

O=C(CCF)ON=CO + O → OC=NO + O=C(O)CCF
Broken: N-O in O=C(CCF)ON=CO 238, O-H in O 496
Formed: N-O in OC=NO 280, O-H in O=C(O)CCF 462
ΔH = 734 - 742 = -8 kJ/mol